(NaCl)5 clusters (from a machine-learned potential, ±0.05 eV), calculated

| isomer | shape | neighbours per atom | relative energy (eV) |
| --- | --- | --- | --- |
| A | compact | 3.0 | 0.0 |
| B | compact | 3.2 | 0.1 |
| C | compact | 3.2 | 0.1 |
| D | compact | 3.0 | 0.1 |
| E | compact | 2.8 | 0.5 |

Isomer A (Å):
10
Na5Cl5
Cl     -2.687     -2.635     -4.278
Na     -1.116     -3.958     -2.836
Na     -0.298     -0.374      0.437
Cl     -2.836     -0.582     -0.047
Na     -2.204     -0.875     -2.556
Na      0.858     -3.627      0.139
Na     -2.306     -2.985      0.954
Cl     -0.011     -2.275      2.151
Cl      0.350     -1.791     -1.749
Cl     -1.270     -4.985     -0.450

Neighbours:
Cl: 3 with 3 Na, 1 with 2 Na, 1 with 4 Na
Na: 5 with 3 Cl

Isomer B (Å):
Na (-0.31, -1.08, -0.68); Na (-0.81, 2.23, -0.28); Na (0.01, 0.09, 2.47); Cl (2.28, -1.56, -1.81); Cl (-2.04, 0.44, 1.02); Cl (1.69, 1.37, 0.64); Na (1.99, 0.94, -2.10); Na (2.80, -1.20, 0.64); Cl (-0.51, 1.09, -2.52); Cl (0.75, -2.22, 1.73)

Neighbours:
Cl: 4 with 3 Na, 1 with 4 Na
Na: 4 with 3 Cl, 1 with 4 Cl

Isomer C (Å):
Cl (1.42, 0.66, 2.78); Cl (0.68, -1.39, -0.75); Cl (-1.18, 1.66, -0.25); Cl (2.58, 2.15, -1.96); Na (-1.10, 1.18, 2.37); Na (1.93, 1.41, 0.36); Na (0.68, -1.68, 1.90); Na (-1.83, -0.88, -0.21); Cl (-1.91, -1.33, 2.31); Na (0.47, 0.85, -2.27)

Neighbours:
Cl: 2 with 3 Na, 2 with 4 Na, 1 with 2 Na
Na: 4 with 3 Cl, 1 with 4 Cl

---

(NaI)8 clusters (from a machine-learned potential, ±0.05 eV)

isomer	shape	neighbours per atom	relative energy (eV)
A	long	3.5	0.0
B	compact	3.5	0.2
C	compact	3.2	0.2
D	compact	3.4	0.4

Isomer A (Å):
Na (-0.87, 2.34, -0.78); I (-1.41, -4.33, 0.86); Na (-1.20, -3.50, -2.01); Na (1.70, -0.88, -1.66); I (2.20, -1.49, 1.38); Na (2.04, 4.92, -0.25); Na (2.09, 1.55, 1.74); I (2.58, 4.42, 2.64); Na (-0.41, 4.49, 2.48); I (-1.01, 1.55, 2.26); I (-0.92, 5.36, -0.33); I (2.21, 2.12, -1.35); Na (1.53, -4.25, 0.37); I (1.72, -3.79, -2.58); I (-1.42, -0.51, -1.72); Na (-0.94, -1.34, 1.27)

Neighbours:
I: 4 with 3 Na, 4 with 4 Na
Na: 4 with 4 I, 4 with 3 I

Isomer B (Å):
atom,x,y,z
Na,2.050,2.233,-2.800
Na,-0.187,-1.903,2.944
I,2.598,-0.516,-1.828
Na,-0.228,3.545,0.187
Na,-3.612,2.387,-1.294
Na,-3.213,-2.886,1.237
I,-3.072,3.824,1.233
Na,2.986,1.211,0.534
I,0.306,0.908,1.926
I,-0.409,-3.441,0.433
I,-0.935,2.210,-2.584
I,2.715,4.005,-0.466
I,-3.697,-0.472,-0.464
I,-2.981,-1.578,3.932
Na,-0.417,-0.637,-0.968
Na,-2.884,0.952,2.229

Neighbours:
I: 5 with 3 Na, 2 with 4 Na, 1 with 5 Na
Na: 5 with 3 I, 2 with 4 I, 1 with 5 I

Isomer C (Å):
I (-1.81, 0.54, -3.34); Na (4.45, -2.17, -2.22); I (3.88, 0.06, -4.12); Na (-0.44, -3.66, 0.59); Na (1.08, -0.21, -2.94); Na (-2.42, -0.98, 2.29); I (-3.35, -3.14, 0.36); Na (4.41, 1.44, -1.53); I (1.62, -2.90, -1.44); I (1.61, 1.74, -0.43); Na (2.42, -0.93, 0.97); I (5.38, -0.77, 0.24); Na (-1.30, 2.23, -0.92); Na (-3.63, -0.67, -1.30); I (-3.50, 1.43, 0.90); I (0.34, -1.93, 2.91)

Neighbours:
I: 6 with 3 Na, 2 with 4 Na
Na: 6 with 3 I, 2 with 4 I

---

(RbCl)6 clusters (machine-learned potential, ±0.05 eV)

isomer,shape,neighbours per atom,relative energy (eV)
A,compact,3.3,0.0
B,compact,3.0,0.3
C,compact,3.5,0.7
D,long,3.0,0.8

Isomer A (Å):
Cl (1.14, 0.62, -4.01); Cl (-2.60, -1.70, -3.35); Cl (-2.83, 2.27, -5.16); Cl (1.89, 4.23, -1.51); Rb (0.56, 2.86, 0.90); Rb (3.41, 1.63, -2.13); Rb (-1.27, -0.31, -5.76); Cl (2.11, 0.27, 0.31); Rb (-0.24, -0.81, -1.47); Rb (-0.47, 3.34, -3.38); Rb (-4.12, 0.90, -2.73); Cl (-1.85, 1.91, -0.84)

Neighbours:
Cl: 4 with 3 Rb, 2 with 4 Rb
Rb: 4 with 3 Cl, 2 with 4 Cl

Isomer B (Å):
12
Rb6Cl6
Rb      1.180      1.993     -3.544
Cl      3.515      1.018     -1.723
Rb      2.486      2.819      0.554
Cl      0.430      1.724      2.578
Rb     -1.888     -1.997     -1.809
Rb     -1.889      2.707      0.744
Cl      0.166      3.814     -1.272
Cl      0.421     -3.010      0.016
Rb      2.485     -1.878     -1.979
Rb     -0.577     -1.177      2.283
Cl     -2.909     -0.191      0.469
Cl      0.175     -0.908     -3.827

Neighbours:
Cl: 6 with 3 Rb
Rb: 6 with 3 Cl

Isomer C (Å):
12
Rb6Cl6
Cl      3.220     -0.584      0.878
Cl     -2.023      0.605     -5.972
Cl     -2.069      4.526     -3.680
Cl      1.549     -0.524     -3.295
Rb      0.504     -0.026     -0.292
Rb      3.902      0.853     -1.652
Rb      0.150      2.248     -4.239
Cl      1.469      2.863     -1.352
Rb     -1.268     -1.505     -3.961
Rb     -1.393      3.789     -0.842
Rb     -3.929      2.202     -4.242
Cl     -2.202      0.826     -1.897

Neighbours:
Cl: 2 with 3 Rb, 2 with 4 Rb, 1 with 2 Rb, 1 with 5 Rb
Rb: 4 with 3 Cl, 1 with 4 Cl, 1 with 5 Cl